# Conformers (calculated, gas phase, atoms numbered as in the SMILES, hydrogens last, ±0.4 kJ/mol)

## COC(=O)[C@@H]1CC[C@H]([C@](C)(CNN)CC(F)F)CO1

| conformer | shape | ΔE (kJ/mol) |
| --- | --- | --- |
| 1 | C1-O2-C3-O4 1°; O2-C3-C5-C6 -135°; C7-C8-C9-C10 -78°; C8-C9-C11-N12 168°; C9-C11-N12-N13 174°; C3 on C5 axial; C9 on C8 equatorial | 0.0 |
| 2 | C1-O2-C3-O4 -1°; O2-C3-C5-C6 98°; C7-C8-C9-C10 -74°; C8-C9-C11-N12 -173°; C9-C11-N12-N13 -173° | 7.7 |
| 3 | C1-O2-C3-O4 -1°; O2-C3-C5-C6 91°; C7-C8-C9-C10 66°; C8-C9-C11-N12 177°; C9-C11-N12-N13 -95° | 8.2 |
| 4 | C1-O2-C3-O4 1°; O2-C3-C5-C6 152°; C7-C8-C9-C10 -61°; C8-C9-C11-N12 76°; C9-C11-N12-N13 -178° | 10.3 |
| 5 | C1-O2-C3-O4 2°; O2-C3-C5-C6 179°; C7-C8-C9-C10 -55°; C8-C9-C11-N12 -174°; C9-C11-N12-N13 -97° | 11.1 |

## N#CCOC(=O)NCN

| conformer | shape | ΔE (kJ/mol) |
| --- | --- | --- |
| 1 | C2-C3-O4-C5 80°; C3-O4-C5-O6 5°; O4-C5-N7-C8 173°; C5-N7-C8-N9 -66°; N7-C8-N9-H15 62° | 0.0 |
| 2 | C2-C3-O4-C5 82°; C3-O4-C5-O6 4°; O4-C5-N7-C8 -176°; C5-N7-C8-N9 69°; N7-C8-N9-H15 -63° | 1.3 |
| 3 | C2-C3-O4-C5 178°; C3-O4-C5-O6 0°; O4-C5-N7-C8 175°; C5-N7-C8-N9 -69°; N7-C8-N9-H15 -58° | 1.5 |
| 4 | C2-C3-O4-C5 -180°; C3-O4-C5-O6 0°; O4-C5-N7-C8 169°; C5-N7-C8-N9 -75°; N7-C8-N9-H15 77° | 6.6 |
| 5 | C2-C3-O4-C5 -85°; C3-O4-C5-O6 -4°; O4-C5-N7-C8 -11°; C5-N7-C8-N9 -70°; N7-C8-N9-H15 63° | 7.1 |